Conformers, calculated (gas phase, atoms numbered as in the SMILES, hydrogens last, from a machine-learned potential, ±0.004 eV)

F[C@@H](Cl)COc1ccccc1

conformer: shape | ΔE (eV)
- 1: F1-C2-C4-O5 68°; C2-C4-O5-C6 180°; C4-O5-C6-C7 4° | 0.000
- 2: F1-C2-C4-O5 171°; C2-C4-O5-C6 -180°; C4-O5-C6-C7 -2° | 0.023
- 3: F1-C2-C4-O5 69°; C2-C4-O5-C6 78°; C4-O5-C6-C7 2° | 0.023
- 4: F1-C2-C4-O5 67°; C2-C4-O5-C6 -98°; C4-O5-C6-C7 11° | 0.043
- 5: F1-C2-C4-O5 174°; C2-C4-O5-C6 -77°; C4-O5-C6-C7 177° | 0.060

F[C@@H](Cl)Cc1ccncc1

- 1: F1-C2-C4-C5 64°; C2-C4-C5-C6 97° | 0.000
- 2: F1-C2-C4-C5 171°; C2-C4-C5-C6 95° | 0.002

FC(F)(F)[C@@H](Cl)C[C@@H]1CO1

- 1: F1-C2-C5-Cl6 -64°; C2-C5-C7-C8 175°; C5-C7-C8-C9 -89° | 0.000
- 2: F1-C2-C5-Cl6 62°; C2-C5-C7-C8 -63°; C5-C7-C8-C9 -92° | 0.032
- 3: F1-C2-C5-Cl6 52°; C2-C5-C7-C8 65°; C5-C7-C8-C9 -105° | 0.040
- 4: F1-C2-C5-Cl6 176°; C2-C5-C7-C8 173°; C5-C7-C8-C9 159° | 0.041
- 5: F1-C2-C5-Cl6 -179°; C2-C5-C7-C8 -61°; C5-C7-C8-C9 159° | 0.050

FC(F)(F)[C@@H](Cl)Cc1ccc(Cl)cc1

- 1: F1-C2-C5-Cl6 -67°; C2-C5-C7-C8 170°; C5-C7-C8-C9 98° | 0.000
- 2: F1-C2-C5-Cl6 54°; C2-C5-C7-C8 71°; C5-C7-C8-C9 -106° | 0.059
- 3: F1-C2-C5-Cl6 65°; C2-C5-C7-C8 -60°; C5-C7-C8-C9 96° | 0.065

FC(F)(F)C[C@@H](Cl)[C@@H]1CO1

- 1: F1-C2-C5-C6 54°; C2-C5-C6-Cl7 75°; C5-C6-C8-C9 141° | 0.000
- 2: F1-C2-C5-C6 69°; C2-C5-C6-Cl7 176°; C5-C6-C8-C9 158° | 0.032
- 3: F1-C2-C5-C6 -178°; C2-C5-C6-Cl7 -67°; C5-C6-C8-C9 137° | 0.068
- 4: F1-C2-C5-C6 71°; C2-C5-C6-Cl7 171°; C5-C6-C8-C9 -92° | 0.080
- 5: F1-C2-C5-C6 174°; C2-C5-C6-Cl7 76°; C5-C6-C8-C9 -95° | 0.099

FC(F)(F)C[C@@H](Cl)[C@H]1CO1

- 1: F1-C2-C5-C6 -50°; C2-C5-C6-Cl7 174°; C5-C6-C8-C9 98° | 0.000
- 2: F1-C2-C5-C6 -65°; C2-C5-C6-Cl7 81°; C5-C6-C8-C9 -26° | 0.022
- 3: F1-C2-C5-C6 -63°; C2-C5-C6-Cl7 -73°; C5-C6-C8-C9 85° | 0.103
- 4: F1-C2-C5-C6 53°; C2-C5-C6-Cl7 140°; C5-C6-C8-C9 -47° | 0.104
- 5: F1-C2-C5-C6 -66°; C2-C5-C6-Cl7 -75°; C5-C6-C8-C9 -156° | 0.177